A molecule relaxed and distorted, calculated positions (pm). Atoms in the order of the SMILES, hydrogens last

## F/N=C/C=C\c1cccs1

135 zJ higher:
atom,x (pm),y (pm),z (pm)
F1,-151.0,224.1,317.9
N2,-209.5,108.9,252.7
C3,-132.0,60.6,165.7
C4,-185.0,-57.5,87.3
C5,-113.6,-115.8,-8.1
C6,13.8,-75.0,-70.6
C7,68.0,61.6,-81.8
C8,192.9,59.6,-145.1
C9,244.3,-74.1,-175.1
S10,133.2,-190.1,-118.7
H11,-31.1,94.3,149.4
H12,-276.3,-100.8,119.4
H13,-153.8,-204.8,-60.7
H14,3.7,144.7,-58.8
H15,243.8,142.5,-168.6
H16,336.1,-95.3,-214.6

Relaxed:
atom,x (pm),y (pm),z (pm)
F1,-145.4,215.0,315.8
N2,-213.8,112.6,247.6
C3,-131.9,57.0,166.3
C4,-180.0,-55.2,88.3
C5,-111.0,-114.1,-11.1
C6,16.6,-70.2,-65.7
C7,65.5,57.0,-84.5
C8,194.6,58.6,-143.2
C9,241.7,-67.0,-169.3
S10,129.5,-187.2,-123.1
H11,-29.5,91.4,159.1
H12,-276.8,-94.4,116.1
H13,-153.8,-203.0,-55.7
H14,8.9,145.9,-61.4
H15,249.4,148.6,-166.2
H16,336.0,-94.9,-213.0